**Enthalpies of homolysis (computed, isolated molecules, 298.15 K, from a machine-learned potential, ±0.5 kcal/mol)**

COC(=O)C1CCCC(Cl)C1

bond	radicals formed	enthalpy of homolysis (kcal/mol)
C-Cl	COC(=O)C1C[CH]CCC1 + chlorine atom ([Cl])	86.0
C-O	methyl radical ([CH3]) + [O]C(=O)C1CCCC(Cl)C1	87.8
C-H	COC(=O)[C]1CCCC(Cl)C1 + hydrogen atom ([H])	91.5
C-C	CO[C]=O + ClC1C[CH]CCC1	92.5
C-H	COC(=O)C1CCC[C](Cl)C1 + hydrogen atom ([H])	96.9
C-H	COC(=O)C1[CH]C(Cl)CCC1 + hydrogen atom ([H])	99.1
C-H	COC(=O)C1C[CH]CC(Cl)C1 + hydrogen atom ([H])	99.4
C-H	[CH2]OC(=O)C1CCCC(Cl)C1 + hydrogen atom ([H])	99.4
C-H	COC(=O)C1[CH]CCC(Cl)C1 + hydrogen atom ([H])	99.7
C-O	methoxy radical (C[O]) + O=[C]C1CCCC(Cl)C1	100.4
C-H	COC(=O)C1CC[CH]C(Cl)C1 + hydrogen atom ([H])	100.9

COC(=O)C1CCCC(F)C1

bond	radicals formed	enthalpy of homolysis (kcal/mol)
C-O	methyl radical ([CH3]) + [O]C(=O)C1CCCC(F)C1	87.7
C-H	COC(=O)[C]1CCCC(F)C1 + hydrogen atom ([H])	91.8
C-C	CO[C]=O + FC1C[CH]CCC1	92.7
C-H	COC(=O)C1C[CH]CC(F)C1 + hydrogen atom ([H])	99.6
C-H	[CH2]OC(=O)C1CCCC(F)C1 + hydrogen atom ([H])	99.7
C-H	COC(=O)C1CCC[C](F)C1 + hydrogen atom ([H])	99.7
C-H	COC(=O)C1[CH]CCC(F)C1 + hydrogen atom ([H])	99.9
C-O	methoxy radical (C[O]) + O=[C]C1CCCC(F)C1	100.3
C-H	COC(=O)C1CC[CH]C(F)C1 + hydrogen atom ([H])	100.3
C-H	COC(=O)C1[CH]C(F)CCC1 + hydrogen atom ([H])	100.9
C-F	COC(=O)C1C[CH]CCC1 + fluorine atom ([F])	115.5

COC(=O)C1CCCC(O)C1

bond	radicals formed	enthalpy of homolysis (kcal/mol)
C-O	methyl radical ([CH3]) + [O]C(=O)C1CCCC(O)C1	87.2
C-H	COC(=O)[C]1CCCC(O)C1 + hydrogen atom ([H])	90.8
C-C	CO[C]=O + OC1C[CH]CCC1	92.8
C-H	COC(=O)C1CCC[C](O)C1 + hydrogen atom ([H])	94.1
C-O	COC(=O)C1C[CH]CCC1 + hydroxyl radical ([OH])	96.0
C-H	COC(=O)C1[CH]CCC(O)C1 + hydrogen atom ([H])	99.2
C-H	COC(=O)C1[CH]C(O)CCC1 + hydrogen atom ([H])	99.3
C-H	COC(=O)C1C[CH]CC(O)C1 + hydrogen atom ([H])	99.4
C-H	[CH2]OC(=O)C1CCCC(O)C1 + hydrogen atom ([H])	99.5
C-H	COC(=O)C1CC[CH]C(O)C1 + hydrogen atom ([H])	100.0
C-O	methoxy radical (C[O]) + O=[C]C1CCCC(O)C1	100.3
O-H	COC(=O)C1CCCC([O])C1 + hydrogen atom ([H])	106.2

COC(=O)C1CCCC(OC)C1

bond	radicals formed	enthalpy of homolysis (kcal/mol)
C-O	COC(=O)C1CCCC([O])C1 + methyl radical ([CH3])	84.0
C-O	COC(=O)C1C[CH]CCC1 + methoxy radical (C[O])	86.7
C-O	methyl radical ([CH3]) + COC1CCCC(C([O])=O)C1	86.9
C-H	COC(=O)[C]1CCCC(OC)C1 + hydrogen atom ([H])	90.8
C-C	CO[C]=O + COC1C[CH]CCC1	92.8
C-H	[CH2]OC1CCCC(C(=O)OC)C1 + hydrogen atom ([H])	95.2
C-H	CO[C]1CCCC(C(=O)OC)C1 + hydrogen atom ([H])	95.3
C-H	[CH2]OC(=O)C1CCCC(OC)C1 + hydrogen atom ([H])	99.2
C-H	COC(=O)C1C[CH]CC(OC)C1 + hydrogen atom ([H])	99.4
C-H	COC(=O)C1CC[CH]C(OC)C1 + hydrogen atom ([H])	99.6
C-H	COC(=O)C1[CH]CCC(OC)C1 + hydrogen atom ([H])	99.7
C-O	methoxy radical (C[O]) + COC1CCCC([C]=O)C1	100.0
C-H	COC(=O)C1[CH]C(OC)CCC1 + hydrogen atom ([H])	100.7

COC(=O)C1CCCC(ON=O)C1

bond	radicals formed	enthalpy of homolysis (kcal/mol)
N-O	COC(=O)C1CCCC([O])C1 + [N]=O	42.6
C-O	COC(=O)C1C[CH]CCC1 + [O]N=O	61.8
C-O	methyl radical ([CH3]) + [O]C(=O)C1CCCC(ON=O)C1	87.9
C-H	COC(=O)[C]1CCCC(ON=O)C1 + hydrogen atom ([H])	91.5
C-C	CO[C]=O + O=NOC1C[CH]CCC1	92.5
C-H	COC(=O)C1CCC[C](ON=O)C1 + hydrogen atom ([H])	97.7
C-H	[CH2]OC(=O)C1CCCC(ON=O)C1 + hydrogen atom ([H])	99.4
C-H	COC(=O)C1C[CH]CC(ON=O)C1 + hydrogen atom ([H])	99.5
C-H	COC(=O)C1CC[CH]C(ON=O)C1 + hydrogen atom ([H])	100.2
C-H	COC(=O)C1[CH]CCC(ON=O)C1 + hydrogen atom ([H])	100.4
C-O	methoxy radical (C[O]) + O=[C]C1CCCC(ON=O)C1	100.8
C-H	COC(=O)C1[CH]C(ON=O)CCC1 + hydrogen atom ([H])	100.9

COC(=O)C1CCCC(OS(C)(=O)=O)C1

bond	radicals formed	enthalpy of homolysis (kcal/mol)
C-S	COC(=O)C1CCCC(O[S](=O)=O)C1 + methyl radical ([CH3])	78.8
O-S	COC(=O)C1CCCC([O])C1 + C[S](=O)=O	83.5
C-O	methyl radical ([CH3]) + CS(=O)(=O)OC1CCCC(C([O])=O)C1	88.4
C-O	COC(=O)C1C[CH]CCC1 + CS([O])(=O)=O	91.0
C-H	COC(=O)[C]1CCCC(OS(C)(=O)=O)C1 + hydrogen atom ([H])	91.9
C-C	CO[C]=O + CS(=O)(=O)OC1C[CH]CCC1	93.3
C-H	COC(=O)C1CCC[C](OS(C)(=O)=O)C1 + hydrogen atom ([H])	97.5
C-H	COC(=O)C1C[CH]CC(OS(C)(=O)=O)C1 + hydrogen atom ([H])	99.3
C-H	[CH2]OC(=O)C1CCCC(OS(C)(=O)=O)C1 + hydrogen atom ([H])	99.7
C-H	COC(=O)C1[CH]CCC(OS(C)(=O)=O)C1 + hydrogen atom ([H])	99.7
C-H	COC(=O)C1CC[CH]C(OS(C)(=O)=O)C1 + hydrogen atom ([H])	99.9
C-O	methoxy radical (C[O]) + CS(=O)(=O)OC1CCCC([C]=O)C1	100.8
C-H	COC(=O)C1[CH]C(OS(C)(=O)=O)CCC1 + hydrogen atom ([H])	101.4
C-H	[CH2]S(=O)(=O)OC1CCCC(C(=O)OC)C1 + hydrogen atom ([H])	104.9